## Bonds broken and formed (computed, gas phase, 298.15 K, bond dissociation enthalpies in kcal/mol, ±0.4 kcal/mol)

CC(C)O + BrBr → CC(C)(O)Br + Br
Broken: C-H in CC(C)O 94.0, Br-Br in BrBr 46.0
Formed: C-Br in CC(C)(O)Br 69.7, H-Br in Br 87.2
ΔH = 140.0 - 156.9 = -16.9 kcal/mol

CC(=O)NCO + ClCl → Cl + O=C(CCl)NCO
Broken: H-C in CC(=O)NCO 98.4, Cl-Cl in ClCl 57.8
Formed: H-Cl in Cl 103.0, C-Cl in O=C(CCl)NCO 79.6
ΔH = 156.2 - 182.6 = -26.4 kcal/mol